Calculated proton affinities (gas phase, 298.15 K, ±2 kJ/mol):

Cc1nccnn1:

ion formed,atom,proton affinity (kJ/mol)
Cc1nccn[nH+]1,N,895
Cc1ncc[nH+]n1,N,877
Cc1nncc[nH+]1,N,849

NC(=O)CN=CC[N+](=O)[O-]:

ion formed,atom,proton affinity (kJ/mol)
NC(=O)C[NH+]=CC[N+](=O)[O-],N,898
NC(=[OH+])CN=CC[N+](=O)[O-],O,876

OB(O)c1c[nH]cn1:

ion formed,atom,proton affinity (kJ/mol)
OB(O)c1c[nH]c[nH+]1,N,957
OB([OH2+])c1c[nH]cn1,O,771

CC(C)C1CCCCC1C(=O)O:

ion formed,atom,proton affinity (kJ/mol)
CC(C)C1CCCCC1C(O)=[OH+],O,828

C=CCOC(=O)C[Si](C)(C)C:

ion formed,atom,proton affinity (kJ/mol)
C=CCOC(=[OH+])C[Si](C)(C)C,O,874
C=CC[OH+]C(=O)C[Si](C)(C)C,O,801

C=CCC(N)CS(C)(=O)=O:

ion formed,atom,proton affinity (kJ/mol)
C=CCC([NH3+])CS(C)(=O)=O,N,944